## Computed enthalpies of isomers of C15H23NS2 (isolated molecules, 298.15 K, from a machine-learned potential, ±0.3 kcal/mol)

isomer	ΔH relative to the lowest isomer listed (kcal/mol)
N#C[C@H]1CC[C@H]2[C@H](CS[C@H]3CCCSC3)CC[C@H]21	0.0
N#C[C@H]1CC[C@H]2[C@@H](CS[C@H]3CCCSC3)CC[C@@H]21	11.1
N#C[C@H]1CC[C@H]2[C@H](CS[C@H]3CCCSC3)CC[C@@H]21	7.7
N#C[C@H]1CC[C@H]2[C@H](CS[C@@H]3CCCSC3)CC[C@H]21	1.1